## Reaction enthalpies from bond strengths, calculated (gas phase, 298.15 K, bond dissociation enthalpies in kJ/mol, machine-learned potential, ±2 kJ/mol)

O=C(OCBr)C(O)Cc1ccccc1 + CCl -> C + O=C(OCBr)C(O)(Cl)Cc1ccccc1; broken H-C in O=C(OCBr)C(O)Cc1ccccc1 346.7, C-Cl in CCl 349.7; formed H-C in C 438.0, C-Cl in O=C(OCBr)C(O)(Cl)Cc1ccccc1 289.3; ΔH 696.4 - 727.3 = -30.9 kJ/mol

O=C(OCBr)C(O)F + [H][H] -> O=C(CO)OCBr + F; broken C-F in O=C(OCBr)C(O)F 422.8, H-H in [H][H] 435.4; formed C-H in O=C(CO)OCBr 351.6, F-H in F 570.3; ΔH 858.2 - 921.9 = -63.7 kJ/mol

O=C(OCC(F)(F)F)C(O)C1CC1 + C -> CO + O=C(CC1CC1)OCC(F)(F)F; broken O-C in O=C(OCC(F)(F)F)C(O)C1CC1 358.7, C-H in C 438.0; formed O-C in CO 384.1, C-H in O=C(CC1CC1)OCC(F)(F)F 377.3; ΔH 796.7 - 761.4 = 35.3 kJ/mol